Calculated conformers of C[S@@](=O)CC(=S)c1ccc(C(F)(F)F)cc1 (isolated molecules, atoms numbered as in the SMILES, hydrogens last, ±0.1 kcal/mol):

{"conformer": "1", "shape": "C1-S2-C4-C5 -45°; S2-C4-C5-S6 94°; C4-C5-C7-C8 -161°; C9-C10-C11-F12 61°", "relative_energy_kcal_per_mol": 0.00}
{"conformer": "2", "shape": "C1-S2-C4-C5 175°; S2-C4-C5-S6 -80°; C4-C5-C7-C8 154°; C9-C10-C11-F12 -166°", "relative_energy_kcal_per_mol": 0.57}
{"conformer": "3", "shape": "C1-S2-C4-C5 175°; S2-C4-C5-S6 -79°; C4-C5-C7-C8 -27°; C9-C10-C11-F12 -76°", "relative_energy_kcal_per_mol": 0.62}